**Geometry and vibrations of O=C1C[C@@H](C2CC2)CO1, C7H10O2 (computed, isolated molecules, Å, at the energy minimum)**

19
C7H10O2
O 1.547 3.352 1.024
C 1.045 2.270 0.960
C 1.026 1.303 -0.206
C -0.113 0.351 0.140
C 0.002 -1.035 -0.420
C -0.558 -1.331 -1.780
C -1.236 -1.876 -0.553
C -0.068 0.396 1.666
O 0.376 1.717 2.007
H 1.984 0.778 -0.216
H 0.920 1.837 -1.144
H -1.056 0.792 -0.193
H 0.912 -1.557 -0.150
H -0.023 -2.024 -2.411
H -1.044 -0.521 -2.303
H -2.174 -1.426 -0.261
H -1.160 -2.935 -0.359
H -1.032 0.236 2.141
H 0.651 -0.327 2.058

Harmonic vibrations (cm^-1): 73, 91, 157, 190, 277, 362, 411, 520, 534, 619, 692, 786, 834, 837, 877, 908, 925, 946, 998, 1052, 1065, 1080, 1080, 1127, 1137, 1169, 1193, 1204, 1216, 1225, 1271, 1281, 1323, 1344, 1397, 1450, 1473, 1475, 1521, 1529, 1853, 3034, 3045, 3054, 3135, 3144, 3146, 3148, 3151, 3232, 3244
Zero-point energy: 424 kJ/mol
Entropy at 298.15 K (vibrations below 60 cm^-1 counted as 60): 374.0 J/(mol K)
Rotational constants (GHz): 4.599, 0.930, 0.811